Calculated enthalpies of homolysis (gas phase, 298.15 K, ±1.9 kJ/mol):

C=CC(=O)OCC(N)=O:

bond	radicals formed	enthalpy of homolysis (kJ/mol)
C-O	C=CC([O])=O + [CH2]C(N)=O	356
C-C	[CH2]OC(=O)C=C + N[C]=O	357
C-H	C=CC(=O)O[CH]C(N)=O + [H] (hydrogen atom)	388
C-O	C=C[C]=O + NC(=O)C[O]	409
C-N	C=CC(=O)OC[C]=O + [NH2] (amino radical)	419
C-C	[CH]=C (vinyl radical) + NC(=O)CO[C]=O	441
C-H	C=[C]C(=O)OCC(N)=O + [H] (hydrogen atom)	469
C-H	[CH]=CC(=O)OCC(N)=O + [H] (hydrogen atom)	473
N-H	C=CC(=O)OCC([NH])=O + [H] (hydrogen atom)	475

C=CC(=O)OCCC(C)=O:

bond	radicals formed	enthalpy of homolysis (kJ/mol)
C-C	[CH2]OC(=O)C=C + [CH2]C(C)=O	350
C-C	[CH2]COC(=O)C=C + C[C]=O (acetyl radical)	354
C-C	C=CC(=O)OCC[C]=O + [CH3] (methyl radical)	357
C-O	C=CC([O])=O + [CH2]CC(C)=O	376
C-H	C=CC(=O)OC[CH]C(C)=O + [H] (hydrogen atom)	392
C-H	[CH2]C(=O)CCOC(=O)C=C + [H] (hydrogen atom)	403
C-H	C=CC(=O)O[CH]CC(C)=O + [H] (hydrogen atom)	411
C-O	C=C[C]=O + CC(=O)CC[O]	419
C-C	[CH]=C (vinyl radical) + CC(=O)CCO[C]=O	439
C-H	C=[C]C(=O)OCCC(C)=O + [H] (hydrogen atom)	470
C-H	[CH]=CC(=O)OCCC(C)=O + [H] (hydrogen atom)	472

C=CC(=O)OCCCl:

bond	radicals formed	enthalpy of homolysis (kJ/mol)
C-Cl	[CH2]COC(=O)C=C + [Cl] (chlorine atom)	354
C-C	[CH2]OC(=O)C=C + [CH2]Cl	365
C-O	C=CC([O])=O + [CH2]CCl	370
C-H	C=CC(=O)O[CH]CCl + [H] (hydrogen atom)	403
C-H	C=CC(=O)OC[CH]Cl + [H] (hydrogen atom)	408
C-O	C=C[C]=O + [O]CCCl	416
C-C	[CH]=C (vinyl radical) + O=[C]OCCCl	441
C-H	[CH]=CC(=O)OCCCl + [H] (hydrogen atom)	470
C-H	C=[C]C(=O)OCCCl + [H] (hydrogen atom)	471

C=CC(=O)OCCF:

bond	radicals formed	enthalpy of homolysis (kJ/mol)
C-O	C=CC([O])=O + [CH2]CF	375
C-C	[CH2]OC(=O)C=C + [CH2]F	378
C-H	C=CC(=O)O[CH]CF + [H] (hydrogen atom)	408
C-H	C=CC(=O)OC[CH]F + [H] (hydrogen atom)	416
C-O	C=C[C]=O + [O]CCF	419
C-C	[CH]=C (vinyl radical) + O=[C]OCCF	442
C-H	C=[C]C(=O)OCCF + [H] (hydrogen atom)	471
C-F	[CH2]COC(=O)C=C + [F] (fluorine atom)	472
C-H	[CH]=CC(=O)OCCF + [H] (hydrogen atom)	472

C=CC(=O)OCCO:

bond	radicals formed	enthalpy of homolysis (kJ/mol)
C-C	[CH2]OC(=O)C=C + [CH2]O	364
C-O	C=CC([O])=O + [CH2]CO	380
C-H	C=CC(=O)OC[CH]O + [H] (hydrogen atom)	382
C-O	[CH2]COC(=O)C=C + [OH] (hydroxyl radical)	401
C-H	C=CC(=O)O[CH]CO + [H] (hydrogen atom)	415
C-O	C=C[C]=O + [O]CCO	417
C-C	[CH]=C (vinyl radical) + O=[C]OCCO	440
O-H	C=CC(=O)OCC[O] + [H] (hydrogen atom)	447
C-H	C=[C]C(=O)OCCO + [H] (hydrogen atom)	470
C-H	[CH]=CC(=O)OCCO + [H] (hydrogen atom)	471

C=CC(=O)OCCl:

bond	radicals formed	enthalpy of homolysis (kJ/mol)
C-Cl	[CH2]OC(=O)C=C + [Cl] (chlorine atom)	343
C-O	C=CC([O])=O + [CH2]Cl	362
C-O	C=C[C]=O + [O]CCl	402
C-H	C=CC(=O)O[CH]Cl + [H] (hydrogen atom)	411
C-C	[CH]=C (vinyl radical) + O=[C]OCCl	442
C-H	C=[C]C(=O)OCCl + [H] (hydrogen atom)	472
C-H	[CH]=CC(=O)OCCl + [H] (hydrogen atom)	472